# Geometry, calculated (isolated molecules, Å, at the energy minimum)

26
C9H13NO3
H -1.16 -1.26 1.00
H 1.66 1.17 0.06
C -0.18 0.92 -1.01
N 1.13 -0.77 -1.97
C 0.41 0.19 1.48
H 2.11 1.23 2.35
H 1.29 0.13 3.45
C -0.33 -1.13 1.68
H -2.37 0.56 -2.76
C 0.23 0.22 -2.30
O 2.26 -1.59 -0.15
C -2.65 0.47 -1.71
O -0.16 0.45 -3.42
O -2.11 -0.68 -1.04
H -3.68 0.70 -1.45
H 1.49 -1.42 -2.64
H -0.09 2.00 -1.16
C 1.51 -0.78 -0.64
H -0.71 -1.18 2.70
H -0.26 1.01 1.73
C 1.61 0.26 2.42
H -1.94 0.95 0.29
C 0.86 0.42 0.03
C -1.62 0.62 -0.69
H 2.33 -0.51 2.18
H 0.36 -1.97 1.55
SMILES: CC(C)[C@H]1C(=O)NC(=O)[C@H]1[C@H]1CO1

26
C9H13NO3
H 0.38 -1.52 -0.79
H 0.62 -0.99 3.66
H 1.08 0.57 1.93
C 0.80 0.48 -0.21
C 0.28 0.30 1.23
H 1.89 0.42 -0.24
H -1.61 -1.12 -2.16
H -1.09 -1.43 1.11
C -1.24 -0.32 -1.53
H -0.60 -2.34 3.38
O 0.72 2.56 -1.51
H -1.08 3.16 0.30
H 0.66 -1.21 -3.24
O -1.61 1.48 2.25
H -1.85 -0.30 -0.63
C 0.37 1.89 -0.57
H -1.40 0.62 -2.06
C 0.06 -1.60 2.96
O 0.81 -2.04 1.81
N -0.57 2.29 0.37
C 1.05 -0.48 -2.53
C -0.22 -1.06 1.63
C 0.24 -0.53 -1.24
H 1.00 0.51 -2.98
C -0.77 1.39 1.40
H 2.10 -0.71 -2.34
SMILES: CC(C)[C@H]1C(=O)NC(=O)[C@H]1[C@@H]1CO1

26
C9H13NO3
H -0.87 0.32 -1.04
C 0.44 -1.28 -1.49
C 0.78 -1.66 0.78
C 0.39 -0.20 0.69
H -2.83 -0.54 1.98
O 2.45 0.84 -1.39
N 0.79 -2.18 -0.50
H -0.48 -0.18 2.61
H 0.86 2.12 -0.86
O 0.36 -1.54 -2.66
C 1.06 1.16 -1.32
C -2.03 -0.73 1.26
H -1.93 1.81 2.30
C 1.75 1.15 -2.61
C 0.17 0.06 -0.81
C -1.12 1.59 1.60
H -0.26 2.18 1.89
C -0.80 0.10 1.61
H -1.82 -1.80 1.28
H 1.02 -3.14 -0.70
H -2.42 -0.48 0.27
H 1.61 0.32 -3.28
H -1.45 1.92 0.61
O 1.03 -2.29 1.78
H 1.25 0.37 1.04
H 2.03 2.10 -3.05
SMILES: CC(C)[C@H]1C(=O)NC(=O)[C@@H]1[C@@H]1CO1

15
C6H7NO
H -2.30 -1.06 0.69
C -0.81 -0.10 -0.70
H 1.64 -0.17 0.75
O -1.12 0.87 2.43
C -1.00 0.58 1.28
H 2.00 1.02 -0.49
C -0.01 -1.25 -1.12
C 0.64 -2.20 -1.46
C 1.41 0.83 0.40
N -1.65 -0.32 0.47
H 1.21 -3.05 -1.76
H -0.30 2.00 -0.23
H 1.72 1.54 1.17
C -0.06 1.00 0.13
H -1.36 0.30 -1.56
SMILES: C#C[C@H]1NC(=O)[C@H]1C

16
C7H7NS
H -3.20 -0.51 -0.03
H 2.49 -2.68 0.68
H 0.73 -2.58 1.22
H -1.15 -1.90 0.07
C 0.18 -0.22 -0.07
H 1.23 3.21 -0.61
H -1.01 2.94 -0.38
C 1.43 -1.00 0.01
C 1.55 -2.15 0.67
S 1.75 2.03 -0.27
C -1.01 1.86 -0.27
N -2.20 1.28 -0.21
H 2.29 -0.58 -0.50
C -1.07 -0.82 -0.01
C -2.22 -0.05 -0.08
C 0.21 1.18 -0.21
SMILES: C=Cc1ccncc1S

34
C14H19N
H -2.35 0.97 4.35
H 0.89 1.43 1.91
H 1.33 -2.18 -5.31
H 1.35 -2.23 -3.49
C -0.29 -0.27 5.38
H -1.15 -1.99 -3.45
C 0.60 2.48 -2.06
H 0.15 -1.32 -1.71
C 0.28 -0.25 -1.82
C 0.35 0.32 -3.10
C -0.63 -1.74 -4.36
H -0.65 -1.31 5.37
C 0.38 0.53 -0.67
C 0.46 -0.34 3.12
H -1.17 -1.94 -5.27
C -1.76 0.40 3.64
C 0.24 -0.51 -4.33
H -0.02 -1.18 0.61
H 0.55 2.15 -4.18
H 0.61 2.54 0.08
C 0.54 1.91 -0.80
H -0.89 0.28 6.10
H 1.46 -0.43 3.57
H 0.72 3.55 -2.16
H -1.83 0.88 2.67
N -0.38 0.36 4.08
C 0.57 0.40 1.83
C 0.51 1.69 -3.20
H -2.19 -0.61 3.55
C 0.30 -0.14 0.64
H 0.10 -1.36 2.93
H 0.29 0.06 -5.25
H 0.74 -0.27 5.73
C 0.86 -1.88 -4.38
SMILES: CN(C)C/C=C/c1cccc(C2CC2)c1